**Electron affinities of radicals, calculated (isolated molecules, 298.15 K, ±2 kJ/mol)**

radical	anion	electron affinity (kJ/mol)
C=C[C](OC#N)C(N)=O	C=C[C-](OC#N)C(N)=O	224
C=CC(OC#N)C([NH])=O	C=CC(OC#N)C([NH-])=O	357